Computed geometry (gas phase, Å, at the energy minimum)

**N#Cc1ccnc(C=O)n1, C6H3N3O**

Rotational constants (GHz): 3.229, 0.886, 0.695

13
N#Cc1ccnc(C=O)n1 C6H3N3O
C -0.1615 0.7019 -0.9812
O -0.0040 -3.0239 1.7683
H 0.8564 1.6640 2.0704
H 0.3631 2.6430 -0.2011
N -0.6742 1.5972 -3.3667
N -0.3084 -0.6066 -0.7523
H -0.5477 -3.0281 -0.1820
C -0.4545 1.1753 -2.3123
C -0.0262 -1.0101 0.4853
C 0.2552 1.5887 0.0007
C -0.2077 -2.4863 0.7134
C 0.5229 1.0411 1.2514
N 0.3868 -0.2563 1.5060

**Cc1ccc2c(ccc3cc([P@](C)C(C=O)C=O)ccc32)n1, C18H16NO2P**

Rotational constants (GHz): 0.646, 0.127, 0.120

38
Cc1ccc2c(ccc3cc([P@](C)C(C=O)C=O)ccc32)n1 C18H16NO2P
H -0.9652 3.4458 3.9745
C 2.3582 -0.1615 2.1554
H -2.1409 -2.3575 -1.4245
H 3.1429 -0.4550 2.8375
C -2.2907 -2.3290 -2.5123
C 0.7806 2.2208 4.3253
C 0.0681 -0.5021 -2.1202
H 0.1058 2.7168 6.3000
C -0.5002 2.2168 2.2896
H 1.8263 -1.5878 -1.5616
C 0.2518 0.6719 0.4485
H 1.3450 3.7909 5.6649
C 1.0863 -0.8574 -1.2553
H -1.6768 0.7623 -2.3500
H 0.3270 -4.4460 -3.3685
C 1.4275 0.8256 2.6125
N 1.6179 1.3100 3.8662
O -3.3186 -1.9151 -3.0019
H -0.7119 0.6947 -4.7941
C -1.1302 -2.7876 -3.3397
O -0.1853 -3.9675 -1.4826
C -1.1388 -0.3038 -4.7031
H -1.2242 -0.7301 -5.7016
H 1.7895 2.1630 6.1967
C -0.8676 0.4656 -1.6975
C 2.2449 -0.6971 0.9160
C 1.1917 -0.2961 0.0315
H 2.9465 -1.4453 0.5718
C -0.7721 1.0379 -0.4493
H -2.1332 -0.2444 -4.2634
H -1.4692 -3.1323 -4.3189
H -1.5069 1.7753 -0.1608
C 0.3780 1.2454 1.7709
H -1.3287 2.5827 1.7008
C -0.3018 2.7012 3.5566
C 1.0193 2.7509 5.7071
P 0.0266 -1.3358 -3.7411
C -0.2718 -3.8259 -2.6793